# Bond dissociation enthalpies of C#Cc1cnc([N+](=O)[O-])nc1 (computed, isolated molecules, 298.15 K, from a machine-learned potential, ±2 kJ/mol)

bond	radicals formed	bond dissociation enthalpy (kJ/mol)
C-C	[C]#C + O=[N+]([O-])c1nc[c]cn1	592
C-H	[C]#Cc1cnc([N+](=O)[O-])nc1 + [H]	563
C-H	C#Cc1[c]nc([N+](=O)[O-])nc1 + [H]	457
C-N	C#Cc1cn[c]nc1 + O=[N+][O-]	265